Bond strengths (computed, isolated molecules, 298.15 K, some bonds left out, from a machine-learned potential, ±2 kJ/mol):

C=CNC(C=C)B(O)O:

| bond | radicals formed | bond dissociation enthalpy (kJ/mol) |
| --- | --- | --- |
| C-N | C=C[NH] + C=C[CH]B(O)O | 228.4 |
| C-H | C=CN[C](C=C)B(O)O + [H] | 314.0 |
| C-C | C=CN[CH]B(O)O + [CH]=C | 340.6 |
| C-B | C=C[CH]NC=C + O[B]O | 341.2 |
| N-H | C=C[N]C(C=C)B(O)O + [H] | 359.4 |
| C-N | [CH]=C + C=CC([NH])B(O)O | 415.8 |
| C-H | C=[C]NC(C=C)B(O)O + [H] | 452.5 |
| C-H | C=[C]C(NC=C)B(O)O + [H] | 457.2 |
| C-H | [CH]=CC(NC=C)B(O)O + [H] | 462.3 |
| C-H | [CH]=CNC(C=C)B(O)O + [H] | 476.5 |
| B-O | C=CNC([B]O)C=C + [OH] | 635.9 |

CC(CC=O)CCN:

| bond | radicals formed | bond dissociation enthalpy (kJ/mol) |
| --- | --- | --- |
| C-C | C[CH]CCN + [CH2]C=O | 340.9 |
| C-C | [CH2]C(C)CC=O + [CH2]N | 345.1 |
| C-C | [CH2]C(C)CCN + [CH]=O | 354.3 |
| C-N | [CH2]CC(C)CC=O + [NH2] | 357.4 |
| C-C | [CH3] + NCC[CH]CC=O | 367.4 |
| C-C | C[CH]CC=O + [CH2]CN | 369.5 |
| C-H | CC([CH]C=O)CCN + [H] | 372.5 |
| C-H | CC(C[C]=O)CCN + [H] | 373.8 |
| C-H | CC(C[CH]N)CC=O + [H] | 383.0 |
| C-H | C[C](CC=O)CCN + [H] | 407.6 |
| C-H | CC([CH]CN)CC=O + [H] | 417.8 |
| N-H | CC(CC=O)CC[NH] + [H] | 420.3 |
| C-H | [CH2]C(CC=O)CCN + [H] | 425.6 |